Bond dissociation enthalpy by substituent (calculated, isolated molecules, 298.15 K, ±3 kJ/mol)

substituent: molecule, product, bond dissociation enthalpy (kJ/mol)
vinyl: C=Cc1cccc(C(=O)NCC2CC2)c1, C=Cc1c[c]ccc1 + O=[C]NCC1CC1, 422.2
dimethylamino: CN(C)c1cccc(C(=O)NCC2CC2)c1, CN(C)c1c[c]ccc1 + O=[C]NCC1CC1, 423.8
formyl: O=Cc1cccc(C(=O)NCC2CC2)c1, O=Cc1c[c]ccc1 + O=[C]NCC1CC1, 423.0
nitro: O=C(NCC1CC1)c1cccc([N+](=O)[O-])c1, O=[C]NCC1CC1 + O=[N+]([O-])c1c[c]ccc1, 424.6
acetamido: CC(=O)Nc1cccc(C(=O)NCC2CC2)c1, CC(=O)Nc1c[c]ccc1 + O=[C]NCC1CC1, 425.5